## Electron affinities of radicals (calculated, gas phase, 298.15 K, from a machine-learned potential, ±2 kJ/mol)

radical	anion	electron affinity (kJ/mol)
[O]N1CC(C=O)CC1=O	O=CC1CC(=O)N([O-])C1	189.9
O=CC1[CH]C(=O)N(S)C1	O=CC1[CH-]C(=O)N(S)C1	212.5
O=C[C]1CC(=O)N(S)C1	O=C[C-]1CC(=O)N(S)C1	220.1
O=C[C]1CC(=O)N(O)C1	O=C[C-]1CC(=O)N(O)C1	223.2
O=CC1CC(=O)N([S])C1	O=CC1CC(=O)N([S-])C1	229.0
O=CC1[CH]C(=O)N(O)C1	O=CC1[CH-]C(=O)N(O)C1	241.6
O=CN1CC(S)[CH]C1=O	O=CN1CC(S)[CH-]C1=O	255.9
O=CN1CC([S])CC1=O	O=CN1CC([S-])CC1=O	276.8